**Reaction enthalpies from bond strengths, calculated (gas phase, 298.15 K, bond dissociation enthalpies in kcal/mol, machine-learned potential, ±0.5 kcal/mol)**

CCC1CC(C=O)OC1=O + BrBr -> CC(Br)C1CC(C=O)OC1=O + Br
Broken: C-H in CCC1CC(C=O)OC1=O 99.1, Br-Br in BrBr 46.0
Formed: C-Br in CC(Br)C1CC(C=O)OC1=O 70.3, H-Br in Br 87.2
ΔH = 145.1 - 157.5 = -12.4 kcal/mol